**Conformers (calculated, isolated molecules, atoms numbered as in the SMILES, hydrogens last, ±0.1 kcal/mol)**

**NN[C@H]1CCC[C@@]1(NO)OC(F)(F)F**

{"conformer": "1", "shape": "H15-N1-N2-C3 -148°; N1-N2-C3-C4 178°; C6-C7-N8-O9 72°; C7-N8-O9-H26 -127°; C6-C7-O10-C11 -13°", "energy_above_the_lowest_kcal_per_mol": 0.00}
{"conformer": "2", "shape": "H15-N1-N2-C3 -78°; N1-N2-C3-C4 161°; C6-C7-N8-O9 169°; C7-N8-O9-H26 76°; C6-C7-O10-C11 -52°", "energy_above_the_lowest_kcal_per_mol": 1.60}
{"conformer": "3", "shape": "H15-N1-N2-C3 -29°; N1-N2-C3-C4 163°; C6-C7-N8-O9 57°; C7-N8-O9-H26 65°; C6-C7-O10-C11 -164°", "energy_above_the_lowest_kcal_per_mol": 2.74}
{"conformer": "4", "shape": "H15-N1-N2-C3 90°; N1-N2-C3-C4 75°; C6-C7-N8-O9 180°; C7-N8-O9-H26 132°; C6-C7-O10-C11 -47°; hydrogen bond N2-H···O9 2.22 Å", "energy_above_the_lowest_kcal_per_mol": 4.09}
{"conformer": "5", "shape": "H15-N1-N2-C3 -86°; N1-N2-C3-C4 78°; C6-C7-N8-O9 -49°; C7-N8-O9-H26 -126°; C6-C7-O10-C11 -41°", "energy_above_the_lowest_kcal_per_mol": 5.36}

**NN[C@H]1CCC[C@H]1[C@H](O)c1cccnn1**

{"conformer": "1", "shape": "H16-N1-N2-C3 -29°; N1-N2-C3-C4 156°; C6-C7-C8-O9 64°; C7-C8-O9-H28 61°; C7-C8-C10-C11 116°", "energy_above_the_lowest_kcal_per_mol": 0.00}
{"conformer": "2", "shape": "H16-N1-N2-C3 85°; N1-N2-C3-C4 73°; C6-C7-C8-O9 58°; C7-C8-O9-H28 50°; C7-C8-C10-C11 118°", "energy_above_the_lowest_kcal_per_mol": 0.60}
{"conformer": "3", "shape": "H16-N1-N2-C3 -68°; N1-N2-C3-C4 172°; C6-C7-C8-O9 54°; C7-C8-O9-H28 64°; C7-C8-C10-C11 114°", "energy_above_the_lowest_kcal_per_mol": 1.09}
{"conformer": "4", "shape": "H16-N1-N2-C3 -87°; N1-N2-C3-C4 66°; C6-C7-C8-O9 52°; C7-C8-O9-H28 53°; C7-C8-C10-C11 117°", "energy_above_the_lowest_kcal_per_mol": 1.94}
{"conformer": "5", "shape": "H16-N1-N2-C3 159°; N1-N2-C3-C4 70°; C6-C7-C8-O9 179°; C7-C8-O9-H28 -51°; C7-C8-C10-C11 -154°; hydrogen bond N2-H···N15 2.11 Å", "energy_above_the_lowest_kcal_per_mol": 2.49}

**NN[C@H]1CCC[C@H]1[C@@H](O)c1cccnn1**

{"conformer": "1", "shape": "H16-N1-N2-C3 82°; N1-N2-C3-C4 163°; C6-C7-C8-O9 176°; C7-C8-O9-H28 -57°; C7-C8-C10-C11 -92°", "energy_above_the_lowest_kcal_per_mol": 0.00}
{"conformer": "2", "shape": "H16-N1-N2-C3 155°; N1-N2-C3-C4 160°; C6-C7-C8-O9 173°; C7-C8-O9-H28 -73°; C7-C8-C10-C11 -93°", "energy_above_the_lowest_kcal_per_mol": 0.36}
{"conformer": "3", "shape": "H16-N1-N2-C3 84°; N1-N2-C3-C4 66°; C6-C7-C8-O9 170°; C7-C8-O9-H28 -65°; C7-C8-C10-C11 -90°", "energy_above_the_lowest_kcal_per_mol": 1.94}
{"conformer": "4", "shape": "H16-N1-N2-C3 177°; N1-N2-C3-C4 173°; C6-C7-C8-O9 55°; C7-C8-O9-H28 61°; C7-C8-C10-C11 -153°", "energy_above_the_lowest_kcal_per_mol": 2.00}
{"conformer": "5", "shape": "H16-N1-N2-C3 -159°; N1-N2-C3-C4 59°; C6-C7-C8-O9 174°; C7-C8-O9-H28 -55°; C7-C8-C10-C11 -89°", "energy_above_the_lowest_kcal_per_mol": 2.84}

**NN[C@H]1CCC[C@@H]1[C@H](O)c1cccnn1**

{"conformer": "1", "shape": "H16-N1-N2-C3 30°; N1-N2-C3-C4 78°; C6-C7-C8-O9 -59°; C7-C8-O9-H28 -116°; C7-C8-C10-C11 -66°; hydrogen bond O9-H···N15 1.96 Å", "energy_above_the_lowest_kcal_per_mol": 0.00}
{"conformer": "2", "shape": "H16-N1-N2-C3 -31°; N1-N2-C3-C4 62°; C6-C7-C8-O9 -169°; C7-C8-O9-H28 15°; C7-C8-C10-C11 169°", "energy_above_the_lowest_kcal_per_mol": 1.03}
{"conformer": "3", "shape": "H16-N1-N2-C3 153°; N1-N2-C3-C4 171°; C6-C7-C8-O9 -163°; C7-C8-O9-H28 -18°; C7-C8-C10-C11 173°", "energy_above_the_lowest_kcal_per_mol": 1.27}
{"conformer": "4", "shape": "H16-N1-N2-C3 -81°; N1-N2-C3-C4 62°; C6-C7-C8-O9 58°; C7-C8-O9-H28 -103°; C7-C8-C10-C11 -79°; hydrogen bond O9-H···N15 2.03 Å", "energy_above_the_lowest_kcal_per_mol": 1.69}
{"conformer": "5", "shape": "H16-N1-N2-C3 -32°; N1-N2-C3-C4 165°; C6-C7-C8-O9 -60°; C7-C8-O9-H28 64°; C7-C8-C10-C11 114°", "energy_above_the_lowest_kcal_per_mol": 2.88}

**NN[C@H]1CCC[C@@H]1[C@@H](O)c1cccnn1**

{"conformer": "1", "shape": "H16-N1-N2-C3 31°; N1-N2-C3-C4 73°; C6-C7-C8-O9 -58°; C7-C8-O9-H28 117°; C7-C8-C10-C11 65°; hydrogen bond O9-H···N15 1.95 Å", "energy_above_the_lowest_kcal_per_mol": 0.00}
{"conformer": "2", "shape": "H16-N1-N2-C3 95°; N1-N2-C3-C4 158°; C6-C7-C8-O9 -68°; C7-C8-O9-H28 119°; C7-C8-C10-C11 63°; hydrogen bond O9-H···N15 1.95 Å", "energy_above_the_lowest_kcal_per_mol": 0.58}
{"conformer": "3", "shape": "H16-N1-N2-C3 32°; N1-N2-C3-C4 -51°; C6-C7-C8-O9 169°; C7-C8-O9-H28 42°; C7-C8-C10-C11 -160°", "energy_above_the_lowest_kcal_per_mol": 0.60}
{"conformer": "4", "shape": "H16-N1-N2-C3 33°; N1-N2-C3-C4 -177°; C6-C7-C8-O9 -66°; C7-C8-O9-H28 118°; C7-C8-C10-C11 64°; hydrogen bond O9-H···N15 1.95 Å", "energy_above_the_lowest_kcal_per_mol": 1.20}
{"conformer": "5", "shape": "H16-N1-N2-C3 -84°; N1-N2-C3-C4 63°; C6-C7-C8-O9 -61°; C7-C8-O9-H28 -73°; C7-C8-C10-C11 -119°", "energy_above_the_lowest_kcal_per_mol": 1.77}

**NN[C@H]1CCC[C@H]1CNc1cccnc1**

{"conformer": "1", "shape": "H16-N1-N2-C3 -91°; N1-N2-C3-C4 159°; C6-C7-C8-N9 179°; C7-C8-N9-C10 170°; C8-N9-C10-C11 -24°", "energy_above_the_lowest_kcal_per_mol": 0.00}
{"conformer": "2", "shape": "H16-N1-N2-C3 -44°; N1-N2-C3-C4 -177°; C6-C7-C8-N9 -167°; C7-C8-N9-C10 -165°; C8-N9-C10-C11 -17°", "energy_above_the_lowest_kcal_per_mol": 1.36}
{"conformer": "3", "shape": "H16-N1-N2-C3 32°; N1-N2-C3-C4 75°; C6-C7-C8-N9 -175°; C7-C8-N9-C10 -82°; C8-N9-C10-C11 -48°", "energy_above_the_lowest_kcal_per_mol": 1.40}
{"conformer": "4", "shape": "H16-N1-N2-C3 -156°; N1-N2-C3-C4 71°; C6-C7-C8-N9 -179°; C7-C8-N9-C10 -168°; C8-N9-C10-C11 -18°", "energy_above_the_lowest_kcal_per_mol": 1.48}
{"conformer": "5", "shape": "H16-N1-N2-C3 -156°; N1-N2-C3-C4 75°; C6-C7-C8-N9 -176°; C7-C8-N9-C10 -80°; C8-N9-C10-C11 135°", "energy_above_the_lowest_kcal_per_mol": 1.57}